Calculated bonds broken and formed (gas phase, 298.15 K, bond dissociation enthalpies in kcal/mol, ±0.4 kcal/mol)

OC(S)Cl + ammonia, N → NC(O)S + hydrogen chloride, Cl; broken C-Cl in OC(S)Cl 77.9, N-H in ammonia, N 107.2; formed C-N in NC(O)S 84.9, Cl-H in hydrogen chloride, Cl 103.0; ΔH 185.1 - 187.9 = -2.8 kcal/mol